**Calculated geometry and vibrations of C=Cc1nc(C#N)c[nH]1, C6H5N3 (isolated molecules, Å, at the energy minimum)**

Frequencies (harmonic, cm-1): 57, 134, 150, 240, 259, 435, 485, 554, 558, 588, 598, 678, 696, 778, 795, 923, 997, 1011, 1018, 1040, 1119, 1258, 1303, 1308, 1383, 1442, 1467, 1551, 1582, 1696, 2293, 3152, 3206, 3250, 3289, 3671
Zero-point energy: 64.3 kcal/mol
Entropy at 298.15 K (vibrations below 60 cm^-1 counted as 60): 366.7 J/(mol K)
Rotational constants (GHz): 6.524, 0.918, 0.805

14
C=Cc1nc(C#N)c[nH]1 C6H5N3
C 1.9243 -1.9812 0.0218
C 1.4957 -0.8905 0.6619
C -1.8849 2.5922 0.6178
H 2.7860 -2.5259 0.3741
C -1.1517 1.4343 0.2293
H 2.0023 -0.5296 1.5455
C -1.4178 0.6222 -0.8431
H -2.1819 0.6579 -1.5969
N -0.4530 -0.3418 -0.8013
H -0.3550 -1.1021 -1.4488
N -2.5015 3.5277 0.9090
N -0.0504 0.9878 0.9207
H 1.4375 -2.3643 -0.8655
C 0.3504 -0.0866 0.2752